## Computed electron affinities of radicals (isolated molecules, 298.15 K, machine-learned potential, ±0.02 eV)

| radical | anion | electron affinity (eV) |
| --- | --- | --- |
| [CH2]C(=O)CC1COOO1 | [CH2-]C(=O)CC1COOO1 | 2.375 |
| CC(=O)[CH]C1COOO1 | CC(=O)[CH-]C1COOO1 | 2.418 |
| [CH2]C(=O)NC1COOO1 | [CH2-]C(=O)NC1COOO1 | 2.072 |
| CC(=O)[N]C1COOO1 | CC(=O)[N-]C1COOO1 | 3.385 |
| [CH2]C(=O)OC1COOO1 | [CH2-]C(=O)OC1COOO1 | 2.307 |